# Conformers, calculated (gas phase, atoms numbered as in the SMILES, hydrogens last, ±0.4 kJ/mol)

## C=C(C)/C=C\OCCC#N

conformer	shape	relative energy (kJ/mol)
1	C1-C2-C4-C5 -177°; C4-C5-O6-C7 -159°; C5-O6-C7-C8 78°; O6-C7-C8-C9 179°	0.0
2	C1-C2-C4-C5 -179°; C4-C5-O6-C7 -168°; C5-O6-C7-C8 -175°; O6-C7-C8-C9 -180°	0.0
3	C1-C2-C4-C5 -178°; C4-C5-O6-C7 -153°; C5-O6-C7-C8 74°; O6-C7-C8-C9 60°	0.1
4	C1-C2-C4-C5 180°; C4-C5-O6-C7 159°; C5-O6-C7-C8 -179°; O6-C7-C8-C9 63°	0.6
5	C1-C2-C4-C5 179°; C4-C5-O6-C7 168°; C5-O6-C7-C8 171°; O6-C7-C8-C9 -66°	1.6

## C=C(C)/C=C/OCCCO

conformer	shape	relative energy (kJ/mol)
1	C1-C2-C4-C5 180°; C4-C5-O6-C7 -1°; C5-O6-C7-C8 -180°; O6-C7-C8-C9 -66°; C7-C8-C9-O10 -65°	0.0
2	C1-C2-C4-C5 180°; C4-C5-O6-C7 0°; C5-O6-C7-C8 179°; O6-C7-C8-C9 175°; C7-C8-C9-O10 60°	3.0
3	C1-C2-C4-C5 180°; C4-C5-O6-C7 0°; C5-O6-C7-C8 -180°; O6-C7-C8-C9 62°; C7-C8-C9-O10 176°	3.4
4	C1-C2-C4-C5 -179°; C4-C5-O6-C7 169°; C5-O6-C7-C8 170°; O6-C7-C8-C9 -64°; C7-C8-C9-O10 -64°	6.3
5	C1-C2-C4-C5 179°; C4-C5-O6-C7 0°; C5-O6-C7-C8 80°; O6-C7-C8-C9 -174°; C7-C8-C9-O10 65°	6.4

## C=C(C)/C=C/OCCO

conformer	shape	relative energy (kJ/mol)
1	C1-C2-C4-C5 -180°; C4-C5-O6-C7 -1°; C5-O6-C7-C8 -178°; O6-C7-C8-O9 63°; C7-C8-O9-H21 -55°	0.0
2	C1-C2-C4-C5 179°; C4-C5-O6-C7 -1°; C5-O6-C7-C8 -83°; O6-C7-C8-O9 -61°; C7-C8-O9-H21 53°	6.8
3	C1-C2-C4-C5 -180°; C4-C5-O6-C7 -177°; C5-O6-C7-C8 177°; O6-C7-C8-O9 -62°; C7-C8-O9-H21 55°	7.0
4	C1-C2-C4-C5 -179°; C4-C5-O6-C7 -159°; C5-O6-C7-C8 79°; O6-C7-C8-O9 59°; C7-C8-O9-H21 -51°	8.4
5	C1-C2-C4-C5 180°; C4-C5-O6-C7 0°; C5-O6-C7-C8 -180°; O6-C7-C8-O9 -180°; C7-C8-O9-H21 -180°	9.1

## C=C(C)/C=C/OCN(C)C

conformer	shape	relative energy (kJ/mol)
1	C1-C2-C4-C5 180°; C4-C5-O6-C7 0°; C5-O6-C7-N8 180°; O6-C7-N8-C9 64°	0.0
2	C1-C2-C4-C5 179°; C4-C5-O6-C7 -169°; C5-O6-C7-N8 93°; O6-C7-N8-C9 62°	4.4
3	C1-C2-C4-C5 180°; C4-C5-O6-C7 -172°; C5-O6-C7-N8 -176°; O6-C7-N8-C9 64°	6.3
4	C1-C2-C4-C5 179°; C4-C5-O6-C7 -7°; C5-O6-C7-N8 75°; O6-C7-N8-C9 -172°	8.9
5	C1-C2-C4-C5 -179°; C4-C5-O6-C7 0°; C5-O6-C7-N8 101°; O6-C7-N8-C9 -68°	9.1

## C=C(C)/C=C\OCN(C)C

conformer	shape	relative energy (kJ/mol)
1	C1-C2-C4-C5 180°; C4-C5-O6-C7 172°; C5-O6-C7-N8 175°; O6-C7-N8-C9 64°	0.0
2	C1-C2-C4-C5 179°; C4-C5-O6-C7 174°; C5-O6-C7-N8 -66°; O6-C7-N8-C9 171°	3.6
3	C1-C2-C4-C5 1°; C4-C5-O6-C7 176°; C5-O6-C7-N8 175°; O6-C7-N8-C9 -64°	3.9

## C=C(C)/C=C\OCO

conformer	shape	relative energy (kJ/mol)
1	C1-C2-C4-C5 180°; C4-C5-O6-C7 -179°; C5-O6-C7-O8 68°; O6-C7-O8-H18 63°	0.0
2	C1-C2-C4-C5 8°; C4-C5-O6-C7 172°; C5-O6-C7-O8 -68°; O6-C7-O8-H18 -62°	4.1
3	C1-C2-C4-C5 178°; C4-C5-O6-C7 154°; C5-O6-C7-O8 -78°; O6-C7-O8-H18 71°	5.3
4	C1-C2-C4-C5 -179°; C4-C5-O6-C7 -168°; C5-O6-C7-O8 -172°; O6-C7-O8-H18 -66°	11.3